Conformers, calculated (gas phase, atoms numbered as in the SMILES, hydrogens last, ±0.1 kcal/mol)

COC(=O)CC(=O)CC(C)=O

| conformer | shape | ΔE (kcal/mol) |
| --- | --- | --- |
| 1 | C1-O2-C3-O4 -1°; O2-C3-C5-C6 152°; C3-C5-C6-O7 -137°; C5-C6-C8-C9 41°; C6-C8-C9-C10 -156° | 0.00 |
| 2 | C1-O2-C3-O4 1°; O2-C3-C5-C6 -179°; C3-C5-C6-O7 101°; C5-C6-C8-C9 36°; C6-C8-C9-C10 109° | 0.60 |
| 3 | C1-O2-C3-O4 -1°; O2-C3-C5-C6 159°; C3-C5-C6-O7 -124°; C5-C6-C8-C9 62°; C6-C8-C9-C10 169° | 0.81 |

O=CC1=CCC[C@H]1c1ccccc1

| conformer | shape | ΔE (kcal/mol) |
| --- | --- | --- |
| 1 | O1-C2-C3-C4 177°; C6-C7-C8-C9 52° | 0.00 |
| 2 | O1-C2-C3-C4 -7°; C6-C7-C8-C9 -112° | 1.66 |
| 3 | O1-C2-C3-C4 7°; C6-C7-C8-C9 -101° | 2.00 |

O=S(=O)(Nc1nnno1)[C@H]1CCCC[C@@H]2CC[C@H]3CCC[C@]231

| conformer | shape | ΔE (kcal/mol) |
| --- | --- | --- |
| 1 | O1-S2-N4-C5 -42°; S2-N4-C5-N6 -26°; O1-S2-C10-C11 172° | 0.00 |
| 2 | O1-S2-N4-C5 -172°; S2-N4-C5-N6 -24°; O1-S2-C10-C11 -54° | 0.61 |
| 3 | O1-S2-N4-C5 177°; S2-N4-C5-N6 -167°; O1-S2-C10-C11 -56° | 1.28 |
| 4 | O1-S2-N4-C5 17°; S2-N4-C5-N6 36°; O1-S2-C10-C11 -61° | 1.88 |

O=S(=O)(Nc1nnno1)[C@H]1CCCC[C@@H]2CC[C@H]3CCC[C@@]231

| conformer | shape | ΔE (kcal/mol) |
| --- | --- | --- |
| 1 | O1-S2-N4-C5 134°; S2-N4-C5-N6 -147°; O1-S2-C10-C11 173° | 0.00 |
| 2 | O1-S2-N4-C5 164°; S2-N4-C5-N6 -158°; O1-S2-C10-C11 -69° | 0.89 |
| 3 | O1-S2-N4-C5 -7°; S2-N4-C5-N6 151°; O1-S2-C10-C11 56° | 1.31 |
| 4 | O1-S2-N4-C5 -173°; S2-N4-C5-N6 -23°; O1-S2-C10-C11 -47° | 2.34 |
| 5 | O1-S2-N4-C5 -34°; S2-N4-C5-N6 157°; O1-S2-C10-C11 176° | 3.03 |